# Conformers of COC(=O)COCOCCC(=O)O, calculated (gas phase, atoms numbered as in the SMILES, hydrogens last, from a machine-learned potential, ±0.4 kJ/mol)

conformer: shape | energy above the lowest (kJ/mol)
- 1: C1-O2-C3-O4 -1°; O2-C3-C5-O6 163°; C3-C5-O6-C7 150°; C5-O6-C7-O8 -66°; O6-C7-O8-C9 -81°; hydrogen bond O13-H···O4 1.85 Å | 0.00
- 2: C1-O2-C3-O4 0°; O2-C3-C5-O6 -176°; C3-C5-O6-C7 -75°; C5-O6-C7-O8 -63°; O6-C7-O8-C9 -64° | 0.09
- 3: C1-O2-C3-O4 -1°; O2-C3-C5-O6 165°; C3-C5-O6-C7 -89°; C5-O6-C7-O8 66°; O6-C7-O8-C9 73°; hydrogen bond O13-H···O8 1.82 Å | 2.27
- 4: C1-O2-C3-O4 0°; O2-C3-C5-O6 174°; C3-C5-O6-C7 77°; C5-O6-C7-O8 67°; O6-C7-O8-C9 71° | 4.89
- 5: C1-O2-C3-O4 0°; O2-C3-C5-O6 -170°; C3-C5-O6-C7 -73°; C5-O6-C7-O8 -159°; O6-C7-O8-C9 65° | 10.06